## Calculated conformers (gas phase, atoms numbered as in the SMILES, hydrogens last, from a machine-learned potential, ±0.1 kcal/mol)

### C=C[C@@]1(C(F)(F)F)CCS[C@](C#N)(P(C)C)C1

{"conformer": "1", "shape": "C1-C2-C3-C4 89°; C2-C3-C4-F5 175°; S10-C11-P14-C15 55°; C2 on C3 axial; C4 on C3 equatorial; C12 on C11 axial; P14 on C11 equatorial", "delta_e_kcal_per_mol": 0.00}
{"conformer": "2", "shape": "C1-C2-C3-C4 -109°; C2-C3-C4-F5 -60°; S10-C11-P14-C15 62°", "delta_e_kcal_per_mol": 1.02}
{"conformer": "3", "shape": "C1-C2-C3-C4 87°; C2-C3-C4-F5 -65°; S10-C11-P14-C15 -79°; C2 on C3 axial; C4 on C3 equatorial; C12 on C11 axial; P14 on C11 equatorial", "delta_e_kcal_per_mol": 1.25}
{"conformer": "4", "shape": "C1-C2-C3-C4 10°; C2-C3-C4-F5 177°; S10-C11-P14-C15 -79°; C2 on C3 axial; C4 on C3 equatorial; C12 on C11 axial; P14 on C11 equatorial", "delta_e_kcal_per_mol": 2.09}

### C=C[C@@]1(C(F)F)CC[C@@H]2CCC[C@@H]2N[C@@H]1C

{"conformer": "1", "shape": "C1-C2-C3-C4 174°; C2-C3-C4-F5 69°", "delta_e_kcal_per_mol": 0.00}
{"conformer": "2", "shape": "C1-C2-C3-C4 -15°; C2-C3-C4-F5 -50°", "delta_e_kcal_per_mol": 0.05}
{"conformer": "3", "shape": "C1-C2-C3-C4 137°; C2-C3-C4-F5 -51°", "delta_e_kcal_per_mol": 0.38}
{"conformer": "4", "shape": "C1-C2-C3-C4 -4°; C2-C3-C4-F5 -52°", "delta_e_kcal_per_mol": 1.39}

### C=C[C@@]1(C(F)F)CC[C@@H]2CCC[C@H]2N[C@H]1C

{"conformer": "1", "shape": "C1-C2-C3-C4 -10°; C2-C3-C4-F5 65°", "delta_e_kcal_per_mol": 0.00}
{"conformer": "2", "shape": "C1-C2-C3-C4 -20°; C2-C3-C4-F5 -172°", "delta_e_kcal_per_mol": 0.69}
{"conformer": "3", "shape": "C1-C2-C3-C4 -4°; C2-C3-C4-F5 -61°", "delta_e_kcal_per_mol": 1.02}
{"conformer": "4", "shape": "C1-C2-C3-C4 -123°; C2-C3-C4-F5 -59°", "delta_e_kcal_per_mol": 1.24}
{"conformer": "5", "shape": "C1-C2-C3-C4 -159°; C2-C3-C4-F5 -180°", "delta_e_kcal_per_mol": 1.32}

### C=C[C@@]1(C(F)F)CCO[C@@H](C[C@@H](N)[C@H](C#N)n2nccn2)C1

{"conformer": "1", "shape": "C1-C2-C3-C4 107°; C2-C3-C4-F5 176°; O9-C10-C11-C12 174°; C10-C11-C12-N13 50°; C11-C12-N13-H35 54°; C2 on C3 equatorial; C4 on C3 axial; C11 on C10 equatorial", "delta_e_kcal_per_mol": 0.00}
{"conformer": "2", "shape": "C1-C2-C3-C4 110°; C2-C3-C4-F5 178°; O9-C10-C11-C12 -56°; C10-C11-C12-N13 157°; C11-C12-N13-H35 62°; C2 on C3 equatorial; C4 on C3 axial; C11 on C10 equatorial", "delta_e_kcal_per_mol": 0.34}
{"conformer": "3", "shape": "C1-C2-C3-C4 -100°; C2-C3-C4-F5 -175°; O9-C10-C11-C12 -66°; C10-C11-C12-N13 72°; C11-C12-N13-H35 -52°; C2 on C3 axial; C4 on C3 equatorial; C11 on C10 axial; hydrogen bond N13-H···O9 2.11 Å", "delta_e_kcal_per_mol": 0.67}
{"conformer": "4", "shape": "C1-C2-C3-C4 -116°; C2-C3-C4-F5 61°; O9-C10-C11-C12 -86°; C10-C11-C12-N13 42°; C11-C12-N13-H35 47°; C2 on C3 equatorial; C4 on C3 axial; C11 on C10 equatorial", "delta_e_kcal_per_mol": 0.96}
{"conformer": "5", "shape": "C1-C2-C3-C4 119°; C2-C3-C4-F5 56°; O9-C10-C11-C12 -56°; C10-C11-C12-N13 82°; C11-C12-N13-H35 -63°; C2 on C3 equatorial; C4 on C3 axial; C11 on C10 equatorial; hydrogen bond N13-H···O9 2.28 Å", "delta_e_kcal_per_mol": 1.21}

### C=C[C@@]1(C(F)F)CCO[C@@H](C[C@H](N)[C@H](C#N)n2nccn2)C1

{"conformer": "1", "shape": "C1-C2-C3-C4 108°; C2-C3-C4-F5 60°; O9-C10-C11-C12 -75°; C10-C11-C12-N13 174°; C11-C12-N13-H35 -66°; C2 on C3 equatorial; C4 on C3 axial; C11 on C10 equatorial", "delta_e_kcal_per_mol": 0.00}
{"conformer": "2", "shape": "C1-C2-C3-C4 -109°; C2-C3-C4-F5 -178°; O9-C10-C11-C12 -64°; C10-C11-C12-N13 -70°; C11-C12-N13-H35 -65°; C2 on C3 equatorial; C4 on C3 axial; C11 on C10 equatorial", "delta_e_kcal_per_mol": 0.19}
{"conformer": "3", "shape": "C1-C2-C3-C4 110°; C2-C3-C4-F5 180°; O9-C10-C11-C12 -176°; C10-C11-C12-N13 -176°; C11-C12-N13-H35 -68°; C2 on C3 equatorial; C4 on C3 axial; C11 on C10 equatorial", "delta_e_kcal_per_mol": 0.67}
{"conformer": "4", "shape": "C1-C2-C3-C4 118°; C2-C3-C4-F5 -61°; O9-C10-C11-C12 -52°; C10-C11-C12-N13 76°; C11-C12-N13-H35 -62°; C2 on C3 equatorial; C4 on C3 axial; C11 on C10 equatorial; hydrogen bond N13-H···O9 2.20 Å", "delta_e_kcal_per_mol": 0.98}
{"conformer": "5", "shape": "C1-C2-C3-C4 113°; C2-C3-C4-F5 173°; O9-C10-C11-C12 -171°; C10-C11-C12-N13 -80°; C11-C12-N13-H35 -64°; C2 on C3 equatorial; C4 on C3 axial; C11 on C10 equatorial", "delta_e_kcal_per_mol": 2.25}

### C=C[C@@]1(C(N)=O)[C@@H](/N=C\c2ccn[nH]2)SCN[C@@]1(C)C(C)C

{"conformer": "1", "shape": "C1-C2-C3-C4 -98°; C2-C3-C4-N5 47°; C3-C4-N5-H26 -179°; C3-C7-N8-C9 -148°; N8-C9-C10-C11 148°; C2 on C3 equatorial; C4 on C3 axial; N8 on C7 axial; C19 on C18 equatorial; C20 on C18 axial; hydrogen bond N17-H···O6 2.01 Å", "delta_e_kcal_per_mol": 0.00}
{"conformer": "2", "shape": "C1-C2-C3-C4 -49°; C2-C3-C4-N5 -17°; C3-C4-N5-H26 176°; C3-C7-N8-C9 -150°; N8-C9-C10-C11 153°; C2 on C3 axial; C4 on C3 equatorial; N8 on C7 equatorial; C19 on C18 axial; C20 on C18 equatorial", "delta_e_kcal_per_mol": 0.49}
{"conformer": "3", "shape": "C1-C2-C3-C4 -98°; C2-C3-C4-N5 47°; C3-C4-N5-H26 -177°; C3-C7-N8-C9 -148°; N8-C9-C10-C11 -19°; C2 on C3 equatorial; C4 on C3 axial; N8 on C7 axial; C19 on C18 equatorial; C20 on C18 axial; hydrogen bond N17-H···O6 2.00 Å", "delta_e_kcal_per_mol": 0.91}
{"conformer": "4", "shape": "C1-C2-C3-C4 104°; C2-C3-C4-N5 -24°; C3-C4-N5-H26 176°; C3-C7-N8-C9 -146°; N8-C9-C10-C11 -23°; C2 on C3 axial; C4 on C3 equatorial; N8 on C7 equatorial; C19 on C18 axial; C20 on C18 equatorial", "delta_e_kcal_per_mol": 1.07}
{"conformer": "5", "shape": "C1-C2-C3-C4 179°; C2-C3-C4-N5 -34°; C3-C4-N5-H26 -175°; C3-C7-N8-C9 -134°; N8-C9-C10-C11 -141°; C2 on C3 axial; C4 on C3 equatorial; N8 on C7 equatorial; C19 on C18 axial; C20 on C18 equatorial; hydrogen bond N14-H···O6 1.87 Å", "delta_e_kcal_per_mol": 2.87}